**Computed proton affinities (gas phase, 298.15 K, from a machine-learned potential, ±2 kJ/mol)**

CS(=O)(=O)c1cc(N)on1

ion formed,atom,proton affinity (kJ/mol)
CS(=O)(=O)c1cc(N)o[nH+]1,N,867.4
CS(=O)(=[OH+])c1cc(N)on1,O,816.0
CS(=O)(=O)c1cc([NH3+])on1,N,773.5

NC=C[N+](=O)[O-]

ion formed,atom,proton affinity (kJ/mol)
[NH3+]C=C[N+](=O)[O-],N,792.4

CCC(O)=CC(F)(F)F

ion formed,atom,proton affinity (kJ/mol)
CCC([OH2+])=CC(F)(F)F,O,721.1

Cc1ccc(C(O)C(=O)CO)cc1

ion formed,atom,proton affinity (kJ/mol)
Cc1ccc(C(O)C(=[OH+])CO)cc1,O,844.3
Cc1ccc(C([OH2+])C(=O)CO)cc1,O,828.0

C=CCOC(NC)Nc1cccc(NC(F)F)c1

ion formed,atom,proton affinity (kJ/mol)
C=CCOC(Nc1cccc(NC(F)F)c1)[NH2+]C,N,952.3
C=CCOC(NC)[NH2+]c1cccc(NC(F)F)c1,N,939.7
C=CCOC(NC)Nc1cccc([NH2+]C(F)F)c1,N,871.5

O=COCCOC(F)(F)F

ion formed,atom,proton affinity (kJ/mol)
[OH+]=COCCOC(F)(F)F,O,792.1
O=C[OH+]CCOC(F)(F)F,O,705.8

O=C(O)CC(=O)OCO

ion formed,atom,proton affinity (kJ/mol)
O=C(O)CC(=[OH+])OCO,O,851.1
O=C(O)CC(=O)OC[OH2+],O,804.0

C#CC1CNCS1

ion formed,atom,proton affinity (kJ/mol)
C#CC1C[NH2+]CS1,N,895.8
C#CC1CNC[SH+]1,S,841.8